Conformers (computed, gas phase, atoms numbered as in the SMILES, hydrogens last, ±0.004 eV)

ON[C@H]1NCCC[C@@H]1CC[C@@H]1CCCSC1:

| conformer | shape | ΔE (eV) |
| --- | --- | --- |
| 1 | H17-O1-N2-C3 -60°; O1-N2-C3-N4 67°; C7-C8-C9-C10 60°; C8-C9-C10-C11 169°; C9-C10-C11-C12 -172°; N2 on C3 axial; C9 on C8 axial; C10 on C11 equatorial; hydrogen bond O1-H···N4 2.26 Å | 0.000 |
| 2 | H17-O1-N2-C3 -60°; O1-N2-C3-N4 67°; C7-C8-C9-C10 157°; C8-C9-C10-C11 175°; C9-C10-C11-C12 59°; N2 on C3 axial; C9 on C8 axial; C10 on C11 equatorial; hydrogen bond O1-H···N4 2.26 Å | 0.045 |
| 3 | H17-O1-N2-C3 123°; O1-N2-C3-N4 58°; C7-C8-C9-C10 144°; C8-C9-C10-C11 175°; C9-C10-C11-C12 -180° | 0.095 |
| 4 | H17-O1-N2-C3 -59°; O1-N2-C3-N4 66°; C7-C8-C9-C10 159°; C8-C9-C10-C11 -97°; C9-C10-C11-C12 57°; N2 on C3 axial; C9 on C8 axial; C10 on C11 equatorial; hydrogen bond O1-H···N4 2.24 Å | 0.118 |
| 5 | H17-O1-N2-C3 -56°; O1-N2-C3-N4 64°; C7-C8-C9-C10 -61°; C8-C9-C10-C11 -170°; C9-C10-C11-C12 -61°; N2 on C3 axial; C9 on C8 axial; C10 on C11 equatorial; hydrogen bond O1-H···N4 2.18 Å | 0.139 |

ON[C@H]1NCN[C@H]2CCCCS[C@@H]12:

| conformer | shape | ΔE (eV) |
| --- | --- | --- |
| 1 | H14-O1-N2-C3 107°; O1-N2-C3-N4 177°; N2 on C3 equatorial; C8 on C7 equatorial; S12 on C13 axial | 0.000 |
| 2 | H14-O1-N2-C3 -126°; O1-N2-C3-N4 -179°; N2 on C3 equatorial; C8 on C7 equatorial; S12 on C13 axial | 0.036 |
| 3 | H14-O1-N2-C3 -126°; O1-N2-C3-N4 -179°; N2 on C3 equatorial; C8 on C7 equatorial; S12 on C13 axial | 0.118 |
| 4 | H14-O1-N2-C3 -125°; O1-N2-C3-N4 178°; N2 on C3 equatorial; C8 on C7 equatorial; S12 on C13 axial | 0.123 |
| 5 | H14-O1-N2-C3 125°; O1-N2-C3-N4 57°; N2 on C3 equatorial; C8 on C7 equatorial; S12 on C13 axial | 0.124 |

ON[C@H]1NCN[C@@H]2CCCCS[C@H]12:

| conformer | shape | ΔE (eV) |
| --- | --- | --- |
| 1 | H14-O1-N2-C3 -64°; O1-N2-C3-N4 68°; N2 on C3 axial; C8 on C7 equatorial; S12 on C13 axial | 0.000 |
| 2 | H14-O1-N2-C3 -95°; O1-N2-C3-N4 80°; N2 on C3 equatorial; C8 on C7 axial; S12 on C13 equatorial | 0.039 |
| 3 | H14-O1-N2-C3 -111°; O1-N2-C3-N4 -67°; N2 on C3 equatorial; C8 on C7 axial; S12 on C13 equatorial | 0.065 |
| 4 | H14-O1-N2-C3 -132°; O1-N2-C3-N4 -65°; N2 on C3 axial; C8 on C7 equatorial; S12 on C13 axial | 0.085 |
| 5 | H14-O1-N2-C3 -124°; O1-N2-C3-N4 -174°; N2 on C3 axial; C8 on C7 equatorial; S12 on C13 axial | 0.102 |